Calculated bond dissociation enthalpies (gas phase, 298.15 K, ±0.5 kcal/mol)

**C#CN1CCC(Br)C1**

bond	radicals formed	bond dissociation enthalpy (kcal/mol)
C-N	[C]#C + BrC1CC[N]C1	111.3
C-Br	C#CN1C[CH]CC1 + [Br]	68.5
C-H	[C]#CN1CCC(Br)C1 + [H]	112.7
C-H	C#CN1[CH]CC(Br)C1 + [H]	92.3
C-H	C#CN1C[CH]C(Br)C1 + [H]	95.7
C-H	C#CN1CC[C](Br)C1 + [H]	97.0
C-H	C#CN1[CH]C(Br)CC1 + [H]	85.1

**C#CN1CCC(C=O)C1**

bond	radicals formed	bond dissociation enthalpy (kcal/mol)
C-N	[C]#C + O=CC1CC[N]C1	111.9
C-C	C#CN1C[CH]CC1 + [CH]=O	80.8
C-H	[C]#CN1CCC(C=O)C1 + [H]	112.9
C-H	C#CN1[CH]CC(C=O)C1 + [H]	92.3
C-H	C#CN1C[CH]C(C=O)C1 + [H]	98.0
C-H	C#CN1CC[C](C=O)C1 + [H]	87.3
C-H	C#CN1CCC([C]=O)C1 + [H]	89.9
C-H	C#CN1[CH]C(C=O)CC1 + [H]	90.0

**C#CN1CCC(CC)C1**

bond	radicals formed	bond dissociation enthalpy (kcal/mol)
C-N	[C]#C + CCC1CC[N]C1	112.3
C-C	C#CN1C[CH]CC1 + [CH2]C	86.7
C-C	C#CN1CCC([CH2])C1 + [CH3]	89.6
C-H	[C]#CN1CCC(CC)C1 + [H]	111.3
C-H	C#CN1[CH]CC(CC)C1 + [H]	91.4
C-H	C#CN1C[CH]C(CC)C1 + [H]	98.3
C-H	C#CN1CC[C](CC)C1 + [H]	96.3
C-H	C#CN1CCC([CH]C)C1 + [H]	98.9
C-H	C#CN1CCC(C[CH2])C1 + [H]	101.7
C-H	C#CN1[CH]C(CC)CC1 + [H]	91.3

**C#CN1CCC(CN)C1**

bond	radicals formed	bond dissociation enthalpy (kcal/mol)
C-N	[C]#C + NCC1CC[N]C1	112.4
C-C	C#CN1C[CH]CC1 + [CH2]N	80.1
C-N	C#CN1CCC([CH2])C1 + [NH2]	85.7
C-H	[C]#CN1CCC(CN)C1 + [H]	111.3
C-H	C#CN1[CH]CC(CN)C1 + [H]	91.0
C-H	C#CN1C[CH]C(CN)C1 + [H]	98.5
C-H	C#CN1CC[C](CN)C1 + [H]	96.5
C-H	C#CN1CCC([CH]N)C1 + [H]	92.0
N-H	C#CN1CCC(C[NH])C1 + [H]	99.4
C-H	C#CN1[CH]C(CN)CC1 + [H]	91.3

**C#CN1CCC(CO)C1**

bond	radicals formed	bond dissociation enthalpy (kcal/mol)
C-N	[C]#C + OCC1CC[N]C1	113.2
C-C	C#CN1C[CH]CC1 + [CH2]O	85.3
C-O	C#CN1CCC([CH2])C1 + [OH]	95.1
C-H	[C]#CN1CCC(CO)C1 + [H]	112.6
C-H	C#CN1[CH]CC(CO)C1 + [H]	92.3
C-H	C#CN1C[CH]C(CO)C1 + [H]	98.3
C-H	C#CN1CC[C](CO)C1 + [H]	98.1
C-H	C#CN1CCC([CH]O)C1 + [H]	94.0
O-H	C#CN1CCC(C[O])C1 + [H]	105.8
C-H	C#CN1[CH]C(CO)CC1 + [H]	92.0

**C#CN1CCC(Cl)C1**

bond	radicals formed	bond dissociation enthalpy (kcal/mol)
C-N	[C]#C + ClC1CC[N]C1	111.4
C-Cl	C#CN1C[CH]CC1 + [Cl]	82.6
C-H	[C]#CN1CCC(Cl)C1 + [H]	112.7
C-H	C#CN1[CH]CC(Cl)C1 + [H]	92.3
C-H	C#CN1C[CH]C(Cl)C1 + [H]	97.6
C-H	C#CN1CC[C](Cl)C1 + [H]	96.2
C-H	C#CN1[CH]C(Cl)CC1 + [H]	87.6